Computed acidities (gas phase, 298.15 K, ±0.5 kcal/mol)

**CC(=O)CN=CCC(C)C**

ion formed	atom	deprotonation enthalpy (kcal/mol)
CC(=O)[CH-]N=CCC(C)C	C	353.0
[CH2-]C(=O)CN=CCC(C)C	C	361.3

**CC(=O)CN=CCC(F)(F)F**

ion formed	atom	deprotonation enthalpy (kcal/mol)
CC(=O)[CH-]N=CCC(F)(F)F	C	345.0
[CH2-]C(=O)CN=CCC(F)(F)F	C	357.4

**CC(=O)CN=CCC(N)=O**

ion formed	atom	deprotonation enthalpy (kcal/mol)
CC(=O)[CH-]N=CCC(N)=O	C	344.4
CC(=O)CN=C[CH-]C(N)=O	C	346.9
[CH2-]C(=O)CN=CCC(N)=O	C	349.6
CC(=O)CN=CCC([NH-])=O	N	354.3

**CC(=O)CN=CCC1CC1**

ion formed	atom	deprotonation enthalpy (kcal/mol)
CC(=O)[CH-]N=CCC1CC1	C	354.0
[CH2-]C(=O)CN=CCC1CC1	C	361.3

**CC(=O)CN=CCC=O**

ion formed	atom	deprotonation enthalpy (kcal/mol)
CC(=O)CN=C[CH-]C=O	C	336.1
CC(=O)[CH-]N=CCC=O	C	349.5
[CH2-]C(=O)CN=CCC=O	C	356.5

**CC(=O)CN=CCCO**

ion formed	atom	deprotonation enthalpy (kcal/mol)
CC(=O)[CH-]N=CCCO	C	348.2
[CH2-]C(=O)CN=CCCO	C	355.1
CC(=O)CN=CCC[O-]	O	365.4

**CC(=O)CN=CCCl**

ion formed	atom	deprotonation enthalpy (kcal/mol)
[CH2-]C(=O)CN=CCCl	C	358.0

**CC(=O)CN=CCF**

ion formed	atom	deprotonation enthalpy (kcal/mol)
CC(=O)[CH-]N=CCF	C	344.4
[CH2-]C(=O)CN=CCF	C	358.1